# Effects of one substituent, computed (isolated molecules, 298.15 K, ±0.5 kcal/mol)

## Bond dissociation enthalpy

| substituent | molecule | product | bond dissociation enthalpy (kcal/mol) |
| --- | --- | --- | --- |
| dimethylamino | CN(C)c1csc(N(C)C)n1 | CN(C)c1[c]sc(N(C)C)n1 + [H] | 106.7 |
| amino | CN(C)c1nc(N)cs1 | CN(C)c1nc(N)[c]s1 + [H] | 108.5 |
| methylthio | CSc1csc(N(C)C)n1 | CSc1[c]sc(N(C)C)n1 + [H] | 113.4 |
| mercapto | CN(C)c1nc(S)cs1 | CN(C)c1nc(S)[c]s1 + [H] | 114.1 |
| acetamido | CC(=O)Nc1csc(N(C)C)n1 | CC(=O)Nc1[c]sc(N(C)C)n1 + [H] | 115.1 |

| substituent | molecule | product | bond dissociation enthalpy (kcal/mol) |
| --- | --- | --- | --- |
| silyl | CC([SiH3])C=O | CC([SiH3])[C]=O + [H] | 89.1 |
| difluoromethyl | CC(C=O)C(F)F | CC([C]=O)C(F)F + [H] | 89.4 |
| methoxycarbonyl | COC(=O)C(C)C=O | COC(=O)C(C)[C]=O + [H] | 90.0 |
| 4-fluorophenyl | CC(C=O)c1ccc(F)cc1 | CC([C]=O)c1ccc(F)cc1 + [H] | 90.0 |
| 2-thienyl | CC(C=O)c1cccs1 | CC([C]=O)c1cccs1 + [H] | 90.1 |

## Proton affinity

| substituent | molecule | product | proton affinity (kcal/mol) |
| --- | --- | --- | --- |
| cyano | N#CC(N)Cc1ccccc1 | N#CC([NH3+])Cc1ccccc1 | 208.0 |
| hydroxy | NC(O)Cc1ccccc1 | [NH3+]C(O)Cc1ccccc1 | 219.8 |
| fluoromethyl | NC(CF)Cc1ccccc1 | [NH3+]C(CF)Cc1ccccc1 | 221.5 |
| hydroxymethyl | NC(CO)Cc1ccccc1 | [NH3+]C(CO)Cc1ccccc1 | 227.1 |
| allyl | C=CCC(N)Cc1ccccc1 | C=CCC([NH3+])Cc1ccccc1 | 227.5 |